## Heats of reaction, computed (gas phase, 298.15 K, ±4 kJ/mol)

reaction: type, heat of reaction (kJ/mol), Gibbs energy of reaction (kJ/mol)
- O=C(NC1OC(Cl)NC2CCCC21)C1CCC1 + hydrogen chloride (Cl) → O=C(NC1OCNC2CCCC21)C1CCC1 + chlorine (ClCl): reverse of the chlorination of a saturated carbon, 144.3, 142.3
- CCC(C)C(=O)NC1OCNC2CCCC21 → O=C(NC1OCNC2CCCC21)C1CCC1 + hydrogen ([H][H]): reverse of the opening of the four-membered ring with hydrogen, 142.1, 110.7